## Computed proton affinities (gas phase, 298.15 K, ±1.9 kJ/mol)

### CC1COC(O)C1

ion formed: atom | proton affinity (kJ/mol)
CC1C[OH+]C(O)C1: O | 831.6

### ClCSc1nnno1

ClCSc1[nH+]nno1: N | 812.4
ClCSc1n[nH+]no1: N | 768.0
ClCSc1nn[nH+]o1: N | 733.0